## Conformers, computed (gas phase, atoms numbered as in the SMILES, hydrogens last, ±0.4 kJ/mol)

### C#C/C=C\C(=O)OCCF

conformer: shape | energy above the lowest (kJ/mol)
1: C3-C4-C5-O6 0°; C4-C5-O7-C8 -180°; C5-O7-C8-C9 81°; O7-C8-C9-F10 67° | 0.00
2: C3-C4-C5-O6 3°; C4-C5-O7-C8 -180°; C5-O7-C8-C9 -179°; O7-C8-C9-F10 -70° | 1.20
3: C3-C4-C5-O6 171°; C4-C5-O7-C8 179°; C5-O7-C8-C9 -83°; O7-C8-C9-F10 -67° | 2.70
4: C3-C4-C5-O6 4°; C4-C5-O7-C8 -179°; C5-O7-C8-C9 -82°; O7-C8-C9-F10 -174° | 4.21
5: C3-C4-C5-O6 0°; C4-C5-O7-C8 -180°; C5-O7-C8-C9 -180°; O7-C8-C9-F10 -180° | 4.76

### C#C/C=C/C(=O)OCCN

1: C3-C4-C5-O6 0°; C4-C5-O7-C8 -180°; C5-O7-C8-C9 -178°; O7-C8-C9-N10 63°; C8-C9-N10-H18 -57° | 0.00
2: C3-C4-C5-O6 2°; C4-C5-O7-C8 179°; C5-O7-C8-C9 -85°; O7-C8-C9-N10 -63°; C8-C9-N10-H18 179° | 0.69
3: C3-C4-C5-O6 1°; C4-C5-O7-C8 180°; C5-O7-C8-C9 -101°; O7-C8-C9-N10 61°; C8-C9-N10-H18 -67° | 1.27
4: C3-C4-C5-O6 0°; C4-C5-O7-C8 180°; C5-O7-C8-C9 -83°; O7-C8-C9-N10 -177°; C8-C9-N10-H18 -61° | 3.03
5: C3-C4-C5-O6 178°; C4-C5-O7-C8 180°; C5-O7-C8-C9 176°; O7-C8-C9-N10 -63°; C8-C9-N10-H18 -61° | 3.03

### C#C/C=C\C(=O)OCCN

1: C3-C4-C5-O6 172°; C4-C5-O7-C8 177°; C5-O7-C8-C9 -175°; O7-C8-C9-N10 60°; C8-C9-N10-H18 65° | 0.00
2: C3-C4-C5-O6 2°; C4-C5-O7-C8 -180°; C5-O7-C8-C9 -177°; O7-C8-C9-N10 -65°; C8-C9-N10-H18 64° | 3.23
3: C3-C4-C5-O6 -6°; C4-C5-O7-C8 -179°; C5-O7-C8-C9 84°; O7-C8-C9-N10 63°; C8-C9-N10-H18 -63° | 4.09
4: C3-C4-C5-O6 161°; C4-C5-O7-C8 175°; C5-O7-C8-C9 -86°; O7-C8-C9-N10 -59°; C8-C9-N10-H18 -63° | 4.20
5: C3-C4-C5-O6 -1°; C4-C5-O7-C8 -179°; C5-O7-C8-C9 85°; O7-C8-C9-N10 59°; C8-C9-N10-H18 60° | 4.74

### C#C/C=C/C(=O)OCF

1: C3-C4-C5-O6 0°; C4-C5-O7-C8 177°; C5-O7-C8-F9 -84° | 0.00
2: C3-C4-C5-O6 -177°; C4-C5-O7-C8 -176°; C5-O7-C8-F9 85° | 2.02
3: C3-C4-C5-O6 0°; C4-C5-O7-C8 180°; C5-O7-C8-F9 180° | 6.00
4: C3-C4-C5-O6 180°; C4-C5-O7-C8 -180°; C5-O7-C8-F9 -180° | 7.89

### C#C/C=C/C(=O)OCOC(C)=O

1: C3-C4-C5-O6 177°; C4-C5-O7-C8 177°; C5-O7-C8-O9 -83°; O7-C8-O9-C10 -79°; C8-O9-C10-C11 179° | 0.00
2: C3-C4-C5-O6 1°; C4-C5-O7-C8 -178°; C5-O7-C8-O9 -180°; O7-C8-O9-C10 -81°; C8-O9-C10-C11 179° | 2.24
3: C3-C4-C5-O6 0°; C4-C5-O7-C8 179°; C5-O7-C8-O9 -81°; O7-C8-O9-C10 179°; C8-O9-C10-C11 -178° | 2.58
4: C3-C4-C5-O6 178°; C4-C5-O7-C8 178°; C5-O7-C8-O9 179°; O7-C8-O9-C10 81°; C8-O9-C10-C11 -179° | 4.52

### C#C/C=C/C(=O)OCP(C)C

1: C3-C4-C5-O6 0°; C4-C5-O7-C8 179°; C5-O7-C8-P9 -101°; O7-C8-P9-C10 50° | 0.00
2: C3-C4-C5-O6 0°; C4-C5-O7-C8 180°; C5-O7-C8-P9 180°; O7-C8-P9-C10 -51° | 2.60
3: C3-C4-C5-O6 179°; C4-C5-O7-C8 178°; C5-O7-C8-P9 -100°; O7-C8-P9-C10 51° | 2.89
4: C3-C4-C5-O6 180°; C4-C5-O7-C8 -180°; C5-O7-C8-P9 179°; O7-C8-P9-C10 -51° | 5.28
5: C3-C4-C5-O6 -1°; C4-C5-O7-C8 180°; C5-O7-C8-P9 -104°; O7-C8-P9-C10 77° | 7.77